## Bond dissociation enthalpies (computed, isolated molecules, 298.15 K, machine-learned potential, ±2 kJ/mol)

### N#Cc1ccnc(C#N)n1

bond: radicals formed; bond dissociation enthalpy (kJ/mol)
- C-C: N#Cc1ccn[c]n1 + [C]#N; 517.1
- C-C: [C]#N + N#Cc1n[c]ccn1; 512.0
- C-H: N#Cc1[c]cnc(C#N)n1 + [H]; 488.1
- C-H: N#Cc1c[c]nc(C#N)n1 + [H]; 455.7

### N#Cc1ccnc(C(=O)O)n1

- C-C: [C]#N + O=C(O)c1n[c]ccn1; 511.0
- C-H: N#Cc1[c]cnc(C(=O)O)n1 + [H]; 488.3
- O-H: N#Cc1ccnc(C([O])=O)n1 + [H]; 461.9
- C-O: N#Cc1ccnc([C]=O)n1 + [OH]; 456.0
- C-H: N#Cc1c[c]nc(C(=O)O)n1 + [H]; 452.9
- C-C: N#Cc1ccn[c]n1 + O=[C]O; 408.7

### N#Cc1ccnc(C(F)(F)F)n1

- C-F: N#Cc1ccnc([C](F)F)n1 + [F]; 531.0
- C-C: [C]#N + FC(F)(F)c1n[c]ccn1; 513.8
- C-H: N#Cc1[c]cnc(C(F)(F)F)n1 + [H]; 487.7
- C-H: N#Cc1c[c]nc(C(F)(F)F)n1 + [H]; 454.7
- C-C: N#Cc1ccn[c]n1 + F[C](F)F; 429.5

### N#Cc1ccnc(C(N)=O)n1

- C-C: [C]#N + NC(=O)c1n[c]ccn1; 513.3
- C-H: N#Cc1[c]cnc(C(N)=O)n1 + [H]; 486.6
- N-H: N#Cc1ccnc(C([NH])=O)n1 + [H]; 486.4
- C-H: N#Cc1c[c]nc(C(N)=O)n1 + [H]; 450.0
- C-N: N#Cc1ccnc([C]=O)n1 + [NH2]; 429.4
- C-C: N#Cc1ccn[c]n1 + N[C]=O; 403.9